Heats of reaction (computed, gas phase, 298.15 K, ±0.4 to 0.9 kcal/mol)

| reaction | type | ΔH (kcal/mol) |
| --- | --- | --- |
| FC(F)C1CCC=C1Oc1ccccc1 + chlorine, ClCl -> FC(F)C1CCC=C1Oc1ccccc1Cl + hydrogen chloride, Cl | chlorination of the aromatic ring | -28.4 |
| FC(F)C1CCC=C1c1ccco1 + chlorine, ClCl -> FC(F)C1CCC=C1c1cc(Cl)co1 + hydrogen chloride, Cl | chlorination of the aromatic ring | -25.8 |
| FC1C=CCC1 + hydrogen, [H][H] -> fluorocyclopentane, FC1CCCC1 | hydrogenation of the C=C bond | -27.5 |
| FCC1=CCCC1 + water, O -> OC1CCCC1CF | addition of water to the C=C bond | -8.8 |